**Computed enthalpies of isomers (isolated molecules, 298.15 K, from a machine-learned potential, ±0.9 kJ/mol)**

**C3H3FN2O2**

isomer	enthalpy above the lowest of these (kJ/mol)
O=[N+]([O-])/C=C/C=N/F	0
O=[N+]([O-])/C=C/C=N\F	4
O=[N+]([O-])/C=C\C=N\F	6
O=[N+]([O-])/C=C\C=N/F	11

**C15H19NO3S**

isomer	enthalpy above the lowest of these (kJ/mol)
C[C@]12CCO[C@H]1C[C@@H](Cc1ccccc1)S[C@@H]2[N+](=O)[O-]	0
C[C@]12CCO[C@H]1C[C@H](Cc1ccccc1)S[C@@H]2[N+](=O)[O-]	3
C[C@]12CCO[C@@H]1C[C@H](Cc1ccccc1)S[C@H]2[N+](=O)[O-]	8
C[C@]12CCO[C@@H]1C[C@H](Cc1ccccc1)S[C@@H]2[N+](=O)[O-]	15

**C10H11NO**

isomer	enthalpy above the lowest of these (kJ/mol)
N#CC[C@H]1CC[C@@H]1c1ccco1	0
N#CC[C@H]1CC[C@H]1c1ccco1	3